Conformers, computed (gas phase, atoms numbered as in the SMILES, hydrogens last, machine-learned potential, ±0.1 kcal/mol)

Fc1ccc(COCOCS)cc1:

conformer: shape, energy above the lowest (kcal/mol)
- 1: C4-C5-C6-O7 -105°; C5-C6-O7-C8 94°; C6-O7-C8-O9 -67°; O7-C8-O9-C10 -60°; C8-O9-C10-S11 -64°, 0.00
- 2: C4-C5-C6-O7 126°; C5-C6-O7-C8 -89°; C6-O7-C8-O9 64°; O7-C8-O9-C10 70°; C8-O9-C10-S11 -169°, 0.69
- 3: C4-C5-C6-O7 62°; C5-C6-O7-C8 63°; C6-O7-C8-O9 62°; O7-C8-O9-C10 65°; C8-O9-C10-S11 -178°, 1.11
- 4: C4-C5-C6-O7 -65°; C5-C6-O7-C8 -64°; C6-O7-C8-O9 -64°; O7-C8-O9-C10 -67°; C8-O9-C10-S11 -176°, 1.55
- 5: C4-C5-C6-O7 83°; C5-C6-O7-C8 178°; C6-O7-C8-O9 -66°; O7-C8-O9-C10 -66°; C8-O9-C10-S11 173°, 1.99

C=CC[C@@H]1CC[C@@H]1CC#N:

- 1: C1-C2-C3-C4 -124°; C2-C3-C4-C5 176°; C6-C7-C8-C9 71°, 0.00
- 2: C1-C2-C3-C4 -124°; C2-C3-C4-C5 176°; C6-C7-C8-C9 -44°, 0.15
- 3: C1-C2-C3-C4 -118°; C2-C3-C4-C5 -74°; C6-C7-C8-C9 -172°, 0.41
- 4: C1-C2-C3-C4 116°; C2-C3-C4-C5 -69°; C6-C7-C8-C9 72°, 0.47
- 5: C1-C2-C3-C4 -119°; C2-C3-C4-C5 -66°; C6-C7-C8-C9 72°, 0.72

O=C1NC(=O)[C@@H](C2CC2)[C@H]1B(O)O:

- 1: C4-C6-C7-C8 38°; C6-C10-B11-O12 143°; C10-B11-O12-H22 -2°; C10-B11-O13-H23 -176°; hydrogen bond O12-H···O1 1.93 Å, 0.00
- 2: C4-C6-C7-C8 35°; C6-C10-B11-O12 135°; C10-B11-O12-H22 1°; C10-B11-O13-H23 0°; hydrogen bond O12-H···O1 1.96 Å, 4.19
- 3: C4-C6-C7-C8 33°; C6-C10-B11-O12 -100°; C10-B11-O12-H22 -3°; C10-B11-O13-H23 -179°, 5.40
- 4: C4-C6-C7-C8 -159°; C6-C10-B11-O12 -108°; C10-B11-O12-H22 180°; C10-B11-O13-H23 178°, 6.84

CC/C=C/C=C/C=C\C(=O)OC:

- 1: C1-C2-C3-C4 -118°; C3-C4-C5-C6 -180°; C5-C6-C7-C8 -180°; C7-C8-C9-O10 0°; C8-C9-O11-C12 -180°, 0.00
- 2: C1-C2-C3-C4 0°; C3-C4-C5-C6 180°; C5-C6-C7-C8 -180°; C7-C8-C9-O10 0°; C8-C9-O11-C12 180°, 0.08
- 3: C1-C2-C3-C4 119°; C3-C4-C5-C6 -180°; C5-C6-C7-C8 -179°; C7-C8-C9-O10 178°; C8-C9-O11-C12 180°, 1.67
- 4: C1-C2-C3-C4 0°; C3-C4-C5-C6 180°; C5-C6-C7-C8 179°; C7-C8-C9-O10 -178°; C8-C9-O11-C12 -180°, 1.75

CC/C=C/C=C\C=C/C(=O)OC:

- 1: C1-C2-C3-C4 -118°; C3-C4-C5-C6 -180°; C5-C6-C7-C8 180°; C7-C8-C9-O10 -1°; C8-C9-O11-C12 -180°, 0.00
- 2: C1-C2-C3-C4 0°; C3-C4-C5-C6 180°; C5-C6-C7-C8 -180°; C7-C8-C9-O10 0°; C8-C9-O11-C12 180°, 0.05
- 3: C1-C2-C3-C4 116°; C3-C4-C5-C6 179°; C5-C6-C7-C8 -179°; C7-C8-C9-O10 179°; C8-C9-O11-C12 180°, 1.62
- 4: C1-C2-C3-C4 -2°; C3-C4-C5-C6 178°; C5-C6-C7-C8 -179°; C7-C8-C9-O10 179°; C8-C9-O11-C12 180°, 1.67

CC/C=C/C=C\C=C\C(=O)OC:

- 1: C1-C2-C3-C4 119°; C3-C4-C5-C6 180°; C5-C6-C7-C8 -180°; C7-C8-C9-O10 0°; C8-C9-O11-C12 180°, 0.00
- 2: C1-C2-C3-C4 0°; C3-C4-C5-C6 180°; C5-C6-C7-C8 -180°; C7-C8-C9-O10 0°; C8-C9-O11-C12 180°, 0.03
- 3: C1-C2-C3-C4 -119°; C3-C4-C5-C6 -180°; C5-C6-C7-C8 -180°; C7-C8-C9-O10 -180°; C8-C9-O11-C12 -180°, 0.72
- 4: C1-C2-C3-C4 118°; C3-C4-C5-C6 41°; C5-C6-C7-C8 -173°; C7-C8-C9-O10 -1°; C8-C9-O11-C12 180°, 3.01
- 5: C1-C2-C3-C4 -120°; C3-C4-C5-C6 41°; C5-C6-C7-C8 -173°; C7-C8-C9-O10 -1°; C8-C9-O11-C12 180°, 3.12